Computed electron affinities of radicals (isolated molecules, 298.15 K, ±2 kJ/mol):

radical,anion,electron affinity (kJ/mol)
COC(=O)[C](O)CO,COC(=O)[C-](O)CO,143.9
C=C(C)C1NC(=O)[C]1OC(C)=O,C=C(C)C1NC(=O)[C-]1OC(C)=O,200.8
[CH2]C(=O)OC1C(=O)NC1C(=C)C,C=C(C)C1NC(=O)C1OC([CH2-])=O,218.5
COC(=O)C(O)C[O],COC(=O)C(O)C[O-],259.0
COC(=O)C([O])CO,COC(=O)C([O-])CO,271.9
C=C(C)C1[N]C(=O)C1OC(C)=O,C=C(C)C1[N-]C(=O)C1OC(C)=O,313.3